## Computed bond strengths (gas phase, 298.15 K, machine-learned potential, ±2 kJ/mol)

### CCC#CC[N+](=O)[O-]

bond,radicals formed,bond dissociation enthalpy (kJ/mol)
C-C,ethyl radical ([CH2]C) + [C]#CC[N+](=O)[O-],530
C-C,[C]#CCC + [CH2][N+](=O)[O-],504
C-H,[CH2]CC#CC[N+](=O)[O-] + hydrogen atom ([H]),429
C-H,C[CH]C#CC[N+](=O)[O-] + hydrogen atom ([H]),371
C-H,CCC#C[CH][N+](=O)[O-] + hydrogen atom ([H]),359
C-C,methyl radical ([CH3]) + [CH2]C#CC[N+](=O)[O-],333
C-N,[CH2]C#CCC + O=[N+][O-],191

### CCCC#CCC(=O)O

bond,radicals formed,bond dissociation enthalpy (kJ/mol)
C-C,[CH2]CC + [C]#CCC(=O)O,528
C-C,[C]#CCCC + [CH2]C(=O)O,496
O-H,CCCC#CCC([O])=O + hydrogen atom ([H]),457
C-O,CCCC#CC[C]=O + hydroxyl radical ([OH]),456
C-H,[CH2]CCC#CCC(=O)O + hydrogen atom ([H]),425
C-H,C[CH]CC#CCC(=O)O + hydrogen atom ([H]),418
C-C,methyl radical ([CH3]) + [CH2]CC#CCC(=O)O,382
C-H,CC[CH]C#CCC(=O)O + hydrogen atom ([H]),373
C-H,CCCC#C[CH]C(=O)O + hydrogen atom ([H]),353
C-C,[CH2]C#CCCC + O=[C]O,332
C-C,ethyl radical ([CH2]C) + [CH2]C#CCC(=O)O,330

### CCCC#CCC(C)=O

bond,radicals formed,bond dissociation enthalpy (kJ/mol)
C-C,[CH2]CC + [C]#CCC(C)=O,525
C-C,[C]#CCCC + [CH2]C(C)=O,493
C-H,[CH2]CCC#CCC(C)=O + hydrogen atom ([H]),425
C-H,C[CH]CC#CCC(C)=O + hydrogen atom ([H]),418
C-H,[CH2]C(=O)CC#CCCC + hydrogen atom ([H]),401
C-C,methyl radical ([CH3]) + [CH2]CC#CCC(C)=O,380
C-H,CC[CH]C#CCC(C)=O + hydrogen atom ([H]),373
C-C,CCCC#CC[C]=O + methyl radical ([CH3]),357
C-H,CCCC#C[CH]C(C)=O + hydrogen atom ([H]),345
C-C,ethyl radical ([CH2]C) + [CH2]C#CCC(C)=O,327
C-C,[CH2]C#CCCC + acetyl radical (C[C]=O),299

### CCCC#CCC1CC1

bond,radicals formed,bond dissociation enthalpy (kJ/mol)
C-C,[CH2]CC + [C]#CCC1CC1,523
C-C,[C]#CCCC + [CH2]C1CC1,510
C-H,CCCC#CCC1[CH]C1 + hydrogen atom ([H]),455
C-H,CCCC#CC[C]1CC1 + hydrogen atom ([H]),447
C-H,[CH2]CCC#CCC1CC1 + hydrogen atom ([H]),427
C-H,C[CH]CC#CCC1CC1 + hydrogen atom ([H]),418
C-C,methyl radical ([CH3]) + [CH2]CC#CCC1CC1,381
C-H,CC[CH]C#CCC1CC1 + hydrogen atom ([H]),371
C-C,[CH2]C#CCCC + [CH]1CC1,366
C-H,CCCC#C[CH]C1CC1 + hydrogen atom ([H]),360
C-C,ethyl radical ([CH2]C) + [CH2]C#CCC1CC1,327

### CCCC#CCCN

bond,radicals formed,bond dissociation enthalpy (kJ/mol)
C-C,[C]#CCCC + [CH2]CN,524
C-C,[CH2]CC + [C]#CCCN,520
C-H,[CH2]CCC#CCCN + hydrogen atom ([H]),424
N-H,CCCC#CCC[NH] + hydrogen atom ([H]),420
C-H,C[CH]CC#CCCN + hydrogen atom ([H]),418
C-H,CCCC#CC[CH]N + hydrogen atom ([H]),388
C-C,methyl radical ([CH3]) + [CH2]CC#CCCN,379
C-H,CCCC#C[CH]CN + hydrogen atom ([H]),375
C-H,CC[CH]C#CCCN + hydrogen atom ([H]),373
C-N,[CH2]CC#CCCC + amino radical ([NH2]),365
C-C,ethyl radical ([CH2]C) + [CH2]C#CCCN,326
C-C,[CH2]C#CCCC + [CH2]N,300

### CCCC#CC[N+](=O)[O-]

bond,radicals formed,bond dissociation enthalpy (kJ/mol)
C-C,[CH2]CC + [C]#CC[N+](=O)[O-],533
C-C,[C]#CCCC + [CH2][N+](=O)[O-],505
C-H,[CH2]CCC#CC[N+](=O)[O-] + hydrogen atom ([H]),426
C-H,C[CH]CC#CC[N+](=O)[O-] + hydrogen atom ([H]),419
C-C,methyl radical ([CH3]) + [CH2]CC#CC[N+](=O)[O-],381
C-H,CC[CH]C#CC[N+](=O)[O-] + hydrogen atom ([H]),374
C-H,CCCC#C[CH][N+](=O)[O-] + hydrogen atom ([H]),358
C-C,ethyl radical ([CH2]C) + [CH2]C#CC[N+](=O)[O-],331
C-N,[CH2]C#CCCC + O=[N+][O-],192

### CN(C)CC#CCCN

bond,radicals formed,bond dissociation enthalpy (kJ/mol)
C-C,[C]#CCN(C)C + [CH2]CN,523
C-C,[CH2]N(C)C + [C]#CCCN,483
N-H,CN(C)CC#CCC[NH] + hydrogen atom ([H]),420
C-H,[CH2]N(C)CC#CCCN + hydrogen atom ([H]),391
C-H,CN(C)CC#CC[CH]N + hydrogen atom ([H]),387
C-H,CN(C)CC#C[CH]CN + hydrogen atom ([H]),373
C-N,[CH2]CC#CCN(C)C + amino radical ([NH2]),366
C-H,CN(C)[CH]C#CCCN + hydrogen atom ([H]),342
C-N,methyl radical ([CH3]) + C[N]CC#CCCN,337
C-C,[CH2]C#CCN(C)C + [CH2]N,301
C-N,C[N]C + [CH2]C#CCCN,284

### CN(C)CC#CCS

bond,radicals formed,bond dissociation enthalpy (kJ/mol)
C-C,[CH2]N(C)C + [C]#CCS,487
C-C,[C]#CCN(C)C + [CH2]S,484
C-H,[CH2]N(C)CC#CCS + hydrogen atom ([H]),392
S-H,CN(C)CC#CC[S] + hydrogen atom ([H]),366
C-H,CN(C)CC#C[CH]S + hydrogen atom ([H]),349
C-H,CN(C)[CH]C#CCS + hydrogen atom ([H]),339
C-N,methyl radical ([CH3]) + C[N]CC#CCS,337
C-N,C[N]C + [CH2]C#CCS,283
C-S,[CH2]C#CCN(C)C + sulfanyl radical ([SH]),258